## Bonds broken and formed, computed (isolated molecules, 298.15 K, bond dissociation enthalpies in kcal/mol, machine-learned potential, ±0.7 kcal/mol)

CC(=O)C(=O)Cc1ccc(C(F)(F)F)cc1 + hydrogen peroxide (OO) -> O=C(O)C(=O)Cc1ccc(C(F)(F)F)cc1 + methanol (CO): ΔH -64.2 kcal/mol
  broken: C-C in CC(=O)C(=O)Cc1ccc(C(F)(F)F)cc1 85.2, O-O in hydrogen peroxide (OO) 50.1
  formed: C-O in O=C(O)C(=O)Cc1ccc(C(F)(F)F)cc1 107.7, C-O in methanol (CO) 91.8